## Reaction enthalpies from bond strengths (computed, isolated molecules, 298.15 K, bond dissociation enthalpies in kJ/mol, from a machine-learned potential, ±2 kJ/mol)

CCC(N)C(=O)OCC(C)=O + chloromethane (CCl) → methane (C) + CC(=O)COC(=O)C(N)C(C)Cl: ΔH -24 kJ/mol
  broken: H-C in CCC(N)C(=O)OCC(C)=O 420, C-Cl in chloromethane (CCl) 350
  formed: H-C in methane (C) 438, C-Cl in CC(=O)COC(=O)C(N)C(C)Cl 356